**Conformers (computed, isolated molecules, atoms numbered as in the SMILES, hydrogens last, from a machine-learned potential, ±0.004 eV)**

CC(=O)CN[N+](=O)[O-]:

conformer	shape	energy above the lowest (eV)
1	C1-C2-C4-N5 -166°; C2-C4-N5-N6 64°; C4-N5-N6-O7 -158°	0.000
2	C1-C2-C4-N5 169°; C2-C4-N5-N6 150°; C4-N5-N6-O7 24°	0.007
3	C1-C2-C4-N5 -154°; C2-C4-N5-N6 78°; C4-N5-N6-O7 -18°	0.136

C[Si](C)(C)/C=N/CCC(=O)O:

conformer	shape	energy above the lowest (eV)
1	C1-Si2-C5-N6 123°; C5-N6-C7-C8 131°; N6-C7-C8-C9 62°; C7-C8-C9-O10 143°; C8-C9-O11-H26 3°; hydrogen bond O11-H···N6 1.80 Å	0.000
2	C1-Si2-C5-N6 -108°; C5-N6-C7-C8 -117°; N6-C7-C8-C9 70°; C7-C8-C9-O10 20°; C8-C9-O11-H26 -178°	0.018
3	C1-Si2-C5-N6 -146°; C5-N6-C7-C8 116°; N6-C7-C8-C9 -70°; C7-C8-C9-O10 -20°; C8-C9-O11-H26 178°	0.020
4	C1-Si2-C5-N6 3°; C5-N6-C7-C8 124°; N6-C7-C8-C9 174°; C7-C8-C9-O10 -6°; C8-C9-O11-H26 179°	0.051

C[Si](C)(C)/C=N\CCC(=O)O:

conformer	shape	energy above the lowest (eV)
1	C1-Si2-C5-N6 54°; C5-N6-C7-C8 139°; N6-C7-C8-C9 63°; C7-C8-C9-O10 140°; C8-C9-O11-H26 4°; hydrogen bond O11-H···N6 1.81 Å	0.000
2	C1-Si2-C5-N6 50°; C5-N6-C7-C8 140°; N6-C7-C8-C9 -70°; C7-C8-C9-O10 -26°; C8-C9-O11-H26 178°	0.011
3	C1-Si2-C5-N6 -175°; C5-N6-C7-C8 114°; N6-C7-C8-C9 179°; C7-C8-C9-O10 5°; C8-C9-O11-H26 -179°	0.033
4	C1-Si2-C5-N6 -174°; C5-N6-C7-C8 108°; N6-C7-C8-C9 -180°; C7-C8-C9-O10 92°; C8-C9-O11-H26 177°	0.064